**Calculated electron affinities of radicals (isolated molecules, 298.15 K, ±0.5 kcal/mol)**

radical	anion	electron affinity (kcal/mol)
N#CCOC(=O)[C](N)Br	N#CCOC(=O)[C-](N)Br	43.9
N#CC([NH])C(=O)OCN	N#CC([NH-])C(=O)OCN	47.2
N#C[CH]OC(=O)C(N)Br	N#C[CH-]OC(=O)C(N)Br	47.9
N#CC([NH])C(=O)OCCO	N#CC([NH-])C(=O)OCCO	48.7
N#C[C](N)C(=O)OCc1ccccc1	N#C[C-](N)C(=O)OCc1ccccc1	49.4
N#C[C](N)C(=O)OCN	N#C[C-](N)C(=O)OCN	50.0
N#CC([NH])C(=O)OCS	N#CC([NH-])C(=O)OCS	50.1
N#CC([NH])C(=O)OCc1ccccc1	N#CC([NH-])C(=O)OCc1ccccc1	50.5
N#C[C](N)C(=O)OCS	N#C[C-](N)C(=O)OCS	52.3
N#CC([NH])C(=O)OCC=O	N#CC([NH-])C(=O)OCC=O	52.7
N#C[C](N)C(=O)OCC=O	N#C[C-](N)C(=O)OCC=O	53.0
N#C[C](N)C(=O)OCCO	N#C[C-](N)C(=O)OCCO	55.0
N#CC(N)C(=O)O[CH]C=O	N#CC(N)C(=O)O[CH-]C=O	60.8
N#CC(N)C(=O)OC[S]	N#CC(N)C(=O)OC[S-]	65.0